Conformers of C=C(C)c1cccc(/C=C/B(O)O)c1, calculated (gas phase, atoms numbered as in the SMILES, hydrogens last, ±0.4 kJ/mol)

| conformer | shape | energy above the lowest (kJ/mol) |
| --- | --- | --- |
| 1 | C1-C2-C4-C5 153°; C7-C8-C9-C10 7°; C9-C10-B11-O12 -178°; C10-B11-O12-H25 0°; C10-B11-O13-H26 -180° | 0.00 |
| 2 | C1-C2-C4-C5 152°; C7-C8-C9-C10 0°; C9-C10-B11-O12 -180°; C10-B11-O12-H25 -180°; C10-B11-O13-H26 180° | 10.09 |
| 3 | C1-C2-C4-C5 -152°; C7-C8-C9-C10 173°; C9-C10-B11-O12 0°; C10-B11-O12-H25 180°; C10-B11-O13-H26 -180° | 10.45 |